One bond to hydrogen stretched or pressed, computed positions (pm) and forces (nN, ±0.014). Atoms in the order of the SMILES, hydrogens last

molecule,bond,relaxed length (pm),length (pm),"force on H, away from its neighbour (nN)",energy above the relaxed shape (zJ)
CS/C(C)=C/N,C1–H7,108.7,95.7,10.301,59
CC[C@@H](C)c1ccc(N)cc1,C4–H18,109.1,130.8,-6.250,83
CC#CC[C@@H](O)[S@@](C)=O,C8–H18,108.7,95.7,10.358,59

## CS/C(C)=C/N

Positions:
C1 146.6 -199.5 42.9
S2 -32.6 -179.4 33.5
C3 -45.5 -8.0 -4.5
C4 -4.1 38.6 -141.0
C5 -105.4 71.3 85.9
N6 -145.4 202.7 64.8
H7 188.5 -176.8 -40.1
H8 187.8 -138.9 123.2
H9 165.3 -304.7 63.7
H10 22.0 144.6 -141.5
H11 -83.7 23.1 -214.1
H12 83.3 -16.1 -176.0
H13 -133.4 30.4 182.0
H14 -145.1 260.5 147.0
H15 -103.8 248.9 -14.2

Forces:
C1 -4.162 -2.371 8.657
S2 -0.115 -0.042 0.048
C3 -0.005 0.014 -0.002
C4 0.003 -0.006 -0.030
C5 0.016 -0.028 0.025
N6 0.004 0.001 -0.034
H7 4.389 2.482 -8.984
H8 -0.073 -0.066 0.143
H9 -0.066 -0.015 0.148
H10 0.002 0.024 0.000
H11 0.017 -0.006 0.016
H12 -0.011 0.002 0.006
H13 -0.002 0.001 -0.008
H14 -0.008 0.007 0.016
H15 0.009 0.005 0.002

## CC[C@@H](C)c1ccc(N)cc1

Positions:
C1 7.1 -256.2 -115.7
C2 47.0 -234.1 29.5
C3 -36.3 -126.4 99.5
C4 1.4 -117.1 247.3
C5 -24.3 8.0 31.6
C6 -135.8 72.7 -20.9
C7 -125.8 196.9 -82.7
C8 -2.3 260.3 -94.1
N9 7.9 388.2 -150.2
C10 110.3 196.3 -42.0
C11 98.9 72.5 19.6
H12 19.7 -164.9 -173.8
H13 -97.7 -285.9 -122.9
H14 67.3 -334.4 -161.7
H15 36.7 -327.5 85.3
H16 152.7 -206.5 35.1
H17 -141.4 -156.5 92.9
H18 126.7 -82.0 260.6
H19 -59.5 -42.9 298.7
H20 -11.9 -213.3 296.9
H21 -232.8 25.2 -13.5
H22 -214.6 245.1 -121.8
H23 98.3 408.4 -189.3
H24 -65.2 409.7 -216.0
H25 207.1 244.5 -49.1
H26 188.3 25.7 59.0

Forces:
C1 -0.056 0.018 0.029
C2 -0.020 -0.028 -0.041
C3 0.465 0.096 0.070
C4 5.028 1.381 0.376
C5 -0.064 0.048 -0.024
C6 0.007 -0.017 0.014
C7 -0.065 -0.016 -0.001
C8 0.019 0.069 -0.024
N9 -0.012 -0.034 0.027
C10 0.022 -0.012 0.018
C11 0.094 0.015 -0.020
H12 0.002 -0.006 -0.006
H13 0.030 0.008 -0.003
H14 0.008 -0.014 -0.009
H15 0.004 0.010 0.004
H16 -0.024 0.018 0.017
H17 -0.018 -0.010 0.098
H18 -5.989 -1.697 -0.567
H19 0.289 0.144 0.047
H20 0.316 0.041 0.033
H21 -0.006 0.004 -0.005
H22 0.026 -0.012 0.001
H23 0.019 -0.001 -0.006
H24 -0.008 0.001 -0.012
H25 -0.029 -0.021 -0.003
H26 -0.038 0.015 -0.011

## CC#CC[C@@H](O)[S@@](C)=O

Positions:
C1 306.0 189.7 102.6
C2 186.2 107.9 119.3
C3 86.7 41.5 134.8
C4 -33.9 -39.7 147.9
C5 -74.4 -103.1 15.0
O6 -181.9 -190.0 28.6
S7 -130.5 31.1 -99.2
C8 -127.2 -68.1 -248.5
O9 -274.6 42.7 -60.1
H10 395.9 129.6 114.3
H11 308.4 269.3 176.8
H12 308.0 235.3 3.9
H13 -18.4 -120.7 219.1
H14 -117.3 20.5 184.7
H15 9.7 -155.0 -30.9
H16 -261.4 -133.6 23.8
H17 -23.6 -85.1 -277.2
H18 -173.0 -150.5 -231.9
H19 -178.3 -10.7 -325.4

Forces:
C1 -0.014 -0.032 0.038
C2 0.039 0.023 -0.017
C3 -0.009 0.000 0.017
C4 -0.029 -0.003 -0.018
C5 0.023 -0.027 -0.027
O6 -0.013 -0.003 -0.013
S7 0.104 0.174 0.063
C8 4.724 8.565 -1.830
O9 -0.035 -0.040 -0.023
H10 0.005 -0.005 -0.006
H11 0.000 0.016 0.012
H12 -0.003 0.012 -0.036
H13 0.002 -0.004 0.005
H14 0.007 0.003 0.000
H15 -0.023 0.015 0.013
H16 0.009 -0.007 -0.002
H17 0.042 0.121 -0.016
H18 -4.943 -8.916 1.833
H19 0.108 0.108 0.010